Conformers of C=C[C@@H]1CCC[C@H](Br)C1 (computed, gas phase, atoms numbered as in the SMILES, hydrogens last, from a machine-learned potential, ±0.004 eV):

conformer: shape | energy above the lowest (eV)
- 1: C1-C2-C3-C4 -118°; C2 on C3 equatorial; Br8 on C7 equatorial | 0.000
- 2: C1-C2-C3-C4 121°; C2 on C3 equatorial; Br8 on C7 equatorial | 0.014